Bonds broken and formed, calculated (isolated molecules, 298.15 K, bond dissociation enthalpies in kcal/mol, from a machine-learned potential, ±0.7 kcal/mol)

C#CCNS(=O)(=O)c1cccc(C(F)(F)F)c1 + C -> CNS(=O)(=O)c1cccc(C(F)(F)F)c1 + C#CC
Broken: N-C in C#CCNS(=O)(=O)c1cccc(C(F)(F)F)c1 77.0, C-H in C 104.7
Formed: N-C in CNS(=O)(=O)c1cccc(C(F)(F)F)c1 89.0, C-H in C#CC 91.5
ΔH = 181.7 - 180.5 = 1.2 kcal/mol